## Calculated conformers (gas phase, atoms numbered as in the SMILES, hydrogens last, ±0.4 kJ/mol)

### CCN1C[C@](O)(Br)[C@@](NN)(P(C)C)[C@H](O)C[C@H]1S(N)(=O)=O

| conformer | shape | energy above the lowest (kJ/mol) |
| --- | --- | --- |
| 1 | C1-C2-N3-C4 155°; C4-C5-O6-H29 179°; C5-C8-N9-N10 45°; C8-N9-N10-H31 114°; C5-C8-P11-C12 25° | 0.00 |
| 2 | C1-C2-N3-C4 68°; C4-C5-O6-H29 178°; C5-C8-N9-N10 46°; C8-N9-N10-H31 114°; C5-C8-P11-C12 -91° | 5.33 |
| 3 | C1-C2-N3-C4 -80°; C4-C5-O6-H29 24°; C5-C8-N9-N10 -47°; C8-N9-N10-H31 -154°; C5-C8-P11-C12 -152°; hydrogen bond O6-H···N3 2.04 Å | 7.70 |
| 4 | C1-C2-N3-C4 66°; C4-C5-O6-H29 174°; C5-C8-N9-N10 -96°; C8-N9-N10-H31 -160°; C5-C8-P11-C12 -98°; hydrogen bond N10-H···N3 2.17 Å | 11.21 |
| 5 | C1-C2-N3-C4 164°; C4-C5-O6-H29 167°; C5-C8-N9-N10 65°; C8-N9-N10-H31 -84°; C5-C8-P11-C12 62° | 29.82 |

### CC#CCC(=O)OC(=O)C[C@H]1CO1

| conformer | shape | energy above the lowest (kJ/mol) |
| --- | --- | --- |
| 1 | C3-C4-C5-O6 -144°; C4-C5-O7-C8 44°; C5-O7-C8-O9 22°; O7-C8-C10-C11 -174°; C8-C10-C11-C12 97° | 0.00 |
| 2 | C3-C4-C5-O6 138°; C4-C5-O7-C8 -43°; C5-O7-C8-O9 -16°; O7-C8-C10-C11 -74°; C8-C10-C11-C12 89° | 0.57 |
| 3 | C3-C4-C5-O6 7°; C4-C5-O7-C8 -162°; C5-O7-C8-O9 -138°; O7-C8-C10-C11 55°; C8-C10-C11-C12 -143° | 0.90 |
| 4 | C3-C4-C5-O6 9°; C4-C5-O7-C8 -161°; C5-O7-C8-O9 -141°; O7-C8-C10-C11 57°; C8-C10-C11-C12 -141° | 0.95 |
| 5 | C3-C4-C5-O6 142°; C4-C5-O7-C8 -44°; C5-O7-C8-O9 -20°; O7-C8-C10-C11 163°; C8-C10-C11-C12 -152° | 1.64 |